Conformers of CN(C)[C@@H](O)C(=O)OCC=O, calculated (gas phase, atoms numbered as in the SMILES, hydrogens last, ±0.1 kcal/mol)

conformer: shape, relative energy (kcal/mol)
- 1: C1-N2-C4-O5 -61°; N2-C4-O5-H19 109°; N2-C4-C6-O7 -118°; C4-C6-O8-C9 -179°; C6-O8-C9-C10 75°; hydrogen bond O5-H···O7 2.07 Å, 0.00
- 2: C1-N2-C4-O5 65°; N2-C4-O5-H19 114°; N2-C4-C6-O7 -118°; C4-C6-O8-C9 175°; C6-O8-C9-C10 -75°; hydrogen bond O5-H···O7 2.06 Å, 0.58
- 3: C1-N2-C4-O5 69°; N2-C4-O5-H19 98°; N2-C4-C6-O7 -104°; C4-C6-O8-C9 -177°; C6-O8-C9-C10 72°; hydrogen bond O5-H···O7 2.15 Å, 0.73
- 4: C1-N2-C4-O5 -59°; N2-C4-O5-H19 106°; N2-C4-C6-O7 -113°; C4-C6-O8-C9 -178°; C6-O8-C9-C10 -71°; hydrogen bond O5-H···O7 2.08 Å, 0.90